Calculated geometry (gas phase, Å, at the energy minimum):

**CS(=O)(=O)[C@@H]1CCC[C@@H](C=[N+]=[N-])C1, C8H14N2O2S**

27
C8H14N2O2S
O 1.779 1.705 -2.210
H -1.712 0.634 -0.074
N -0.948 2.180 2.208
O -0.277 0.564 -3.014
C 1.372 -0.856 -0.656
H 1.052 -1.462 -1.507
H -1.555 2.456 -1.417
H 1.773 -1.110 1.441
H -0.473 -0.676 3.277
H -2.023 -1.488 1.181
N -0.850 1.044 2.302
H -0.435 3.372 -2.457
C -1.010 -0.195 -0.181
C -0.017 -2.203 0.956
S 0.425 1.285 -1.988
H 2.367 -0.475 -0.879
C 0.397 0.309 -0.492
C -0.722 -0.243 2.322
H -1.355 -0.797 -1.023
H -0.366 -2.874 0.167
C -0.517 2.726 -1.586
C -1.023 -1.055 1.085
H 0.002 -2.782 1.881
C 1.381 -1.704 0.612
H -0.083 3.210 -0.715
H 0.762 0.985 0.286
H 2.056 -2.550 0.481

Rotational constants (GHz): 1.037, 0.578, 0.446

**O=Cc1ncn(C[N+](=O)[O-])n1, C4H4N4O3**

15
C4H4N4O3
O -0.169 -1.794 -1.807
C -1.046 0.719 1.141
H 2.189 -0.860 -0.044
N -0.016 -0.098 0.999
C -1.841 0.681 2.387
N 1.015 -1.715 -1.553
C 1.513 -0.492 -0.805
O 1.888 -2.505 -1.863
N -1.273 1.551 0.082
N 0.452 0.238 -0.221
H -0.149 1.628 -1.730
H -1.488 -0.063 3.117
O -2.790 1.394 2.594
H 2.040 0.103 -1.544
C -0.326 1.213 -0.752

Rotational constants (GHz): 3.380, 0.569, 0.550